Conformers, calculated (gas phase, atoms numbered as in the SMILES, hydrogens last, machine-learned potential, ±0.004 eV):

C=C(C)[C@H](C=O)/C=C/C(F)(F)F:

| conformer | shape | ΔE (eV) |
| --- | --- | --- |
| 1 | C1-C2-C4-C5 -121°; C2-C4-C5-O6 -130°; C2-C4-C7-C8 -25°; C7-C8-C9-F10 -119° | 0.000 |
| 2 | C1-C2-C4-C5 -103°; C2-C4-C5-O6 -109°; C2-C4-C7-C8 -107°; C7-C8-C9-F10 -121° | 0.006 |
| 3 | C1-C2-C4-C5 110°; C2-C4-C5-O6 103°; C2-C4-C7-C8 -117°; C7-C8-C9-F10 -120° | 0.026 |
| 4 | C1-C2-C4-C5 -104°; C2-C4-C5-O6 -104°; C2-C4-C7-C8 114°; C7-C8-C9-F10 2° | 0.045 |
| 5 | C1-C2-C4-C5 -123°; C2-C4-C5-O6 13°; C2-C4-C7-C8 -17°; C7-C8-C9-F10 0° | 0.053 |

C=C(C)[C@H](C=O)/C=C\C(F)(F)F:

| conformer | shape | ΔE (eV) |
| --- | --- | --- |
| 1 | C1-C2-C4-C5 -102°; C2-C4-C5-O6 -107°; C2-C4-C7-C8 -104°; C7-C8-C9-F10 172° | 0.000 |
| 2 | C1-C2-C4-C5 -105°; C2-C4-C5-O6 -110°; C2-C4-C7-C8 -81°; C7-C8-C9-F10 107° | 0.011 |
| 3 | C1-C2-C4-C5 28°; C2-C4-C5-O6 -115°; C2-C4-C7-C8 -108°; C7-C8-C9-F10 -91° | 0.017 |
| 4 | C1-C2-C4-C5 29°; C2-C4-C5-O6 -115°; C2-C4-C7-C8 -105°; C7-C8-C9-F10 134° | 0.017 |
| 5 | C1-C2-C4-C5 103°; C2-C4-C5-O6 98°; C2-C4-C7-C8 -103°; C7-C8-C9-F10 168° | 0.047 |

C=C(C)[C@H](C=O)/C=C/C(F)F:

| conformer | shape | ΔE (eV) |
| --- | --- | --- |
| 1 | C1-C2-C4-C5 -103°; C2-C4-C5-O6 -107°; C2-C4-C7-C8 -103°; C7-C8-C9-F10 -119° | 0.000 |
| 2 | C1-C2-C4-C5 -103°; C2-C4-C5-O6 -114°; C2-C4-C7-C8 -110°; C7-C8-C9-F10 -129° | 0.035 |
| 3 | C1-C2-C4-C5 -119°; C2-C4-C5-O6 -132°; C2-C4-C7-C8 -26°; C7-C8-C9-F10 -6° | 0.040 |
| 4 | C1-C2-C4-C5 112°; C2-C4-C5-O6 107°; C2-C4-C7-C8 -118°; C7-C8-C9-F10 -125° | 0.045 |
| 5 | C1-C2-C4-C5 -104°; C2-C4-C5-O6 -100°; C2-C4-C7-C8 122°; C7-C8-C9-F10 -123° | 0.083 |